Conformers (computed, isolated molecules, atoms numbered as in the SMILES, hydrogens last, ±0.4 kJ/mol)

CC(C)[SiH2]Cc1ccc(C#N)cc1

conformer	shape	energy above the lowest (kJ/mol)
1	C1-C2-Si4-C5 -60°; C2-Si4-C5-C6 -60°; Si4-C5-C6-C7 -82°	0.0
2	C1-C2-Si4-C5 53°; C2-Si4-C5-C6 57°; Si4-C5-C6-C7 -108°	1.4
3	C1-C2-Si4-C5 -157°; C2-Si4-C5-C6 -53°; Si4-C5-C6-C7 -77°	2.1
4	C1-C2-Si4-C5 -59°; C2-Si4-C5-C6 -179°; Si4-C5-C6-C7 -90°	2.4
5	C1-C2-Si4-C5 62°; C2-Si4-C5-C6 180°; Si4-C5-C6-C7 -89°	2.4

CC(C)[SiH2]Cc1ccc(Cl)cc1

conformer	shape	energy above the lowest (kJ/mol)
1	C1-C2-Si4-C5 63°; C2-Si4-C5-C6 59°; Si4-C5-C6-C7 -98°	0.0
2	C1-C2-Si4-C5 176°; C2-Si4-C5-C6 -60°; Si4-C5-C6-C7 -81°	0.0
3	C1-C2-Si4-C5 -74°; C2-Si4-C5-C6 56°; Si4-C5-C6-C7 -109°	1.1
4	C1-C2-Si4-C5 -79°; C2-Si4-C5-C6 52°; Si4-C5-C6-C7 -100°	1.9
5	C1-C2-Si4-C5 62°; C2-Si4-C5-C6 -180°; Si4-C5-C6-C7 -88°	2.9